Geometry (calculated, gas phase, Å, at the energy minimum)

**C=C[C@@H](N/C=C\c1ccc(C)cc1)NC(C)=O, C14H18N2O**

35
C14H18N2O
H -3.23 0.93 -0.42
C 1.08 -0.70 -1.36
C -1.86 -2.08 4.16
C 1.98 -1.06 -2.37
C 2.95 2.29 -3.89
H 0.21 -2.03 3.84
H 3.26 -0.41 -3.96
H -2.60 -0.88 1.92
C 0.78 0.66 -1.22
H -2.83 -1.65 3.96
C 2.28 1.26 -3.03
C -2.14 1.03 1.39
H 2.39 3.22 -3.89
C -3.44 1.15 0.63
H 2.21 -2.10 -2.52
H 3.04 1.95 -4.92
H -1.81 -2.91 4.85
N -1.98 -0.12 2.11
C 2.57 -0.10 -3.19
H 1.11 2.66 -1.90
N 0.35 -0.66 1.65
H -0.35 0.46 3.21
C 0.14 -1.70 0.77
C 0.48 -1.76 -0.53
O -1.28 1.90 1.36
H -3.79 2.17 0.70
H 0.64 0.21 1.22
H 0.37 -2.72 -1.01
H -4.20 0.47 0.99
C 1.37 1.62 -2.03
H 3.96 2.51 -3.52
H -0.28 -2.59 1.23
H 0.05 1.00 -0.49
C -0.67 -0.43 2.66
C -0.75 -1.59 3.60

Rotational constants (GHz): 0.868, 0.240, 0.205

**C=C[C@@H](N/C=C/c1ccc(C)cc1)S(C)(=O)=O, C13H17NO2S**

34
C13H17NO2S
C -0.05 3.68 0.21
H -0.75 -1.63 1.45
H 2.22 -3.08 -2.70
C 2.62 -3.85 -2.06
H 0.52 -1.98 2.67
H 2.20 -2.21 0.63
C -0.50 0.08 -0.88
H 0.76 4.35 0.48
C -0.28 -2.39 2.06
C -0.76 1.48 -0.52
C 0.25 2.37 -0.16
C -1.67 5.57 0.57
H -1.01 -2.89 2.69
C -2.37 3.26 -0.17
C 2.39 -3.84 -0.75
S 0.38 -3.66 1.01
H -2.65 5.65 1.05
N 0.90 -1.89 -0.95
C -2.08 1.95 -0.53
H 1.28 2.05 -0.19
H -3.40 3.60 -0.18
H -1.70 6.20 -0.32
H 2.79 -4.61 -0.10
C 1.58 -2.78 -0.06
H -2.88 1.29 -0.82
H 3.21 -4.63 -2.50
H -0.92 5.98 1.24
H 0.17 -2.35 -1.47
C -1.36 4.15 0.21
O -0.68 -4.12 0.16
H 1.37 -0.15 0.08
H -1.28 -0.43 -1.44
C 0.60 -0.60 -0.53
O 1.10 -4.58 1.84

Rotational constants (GHz): 1.008, 0.162, 0.152

**C=C[C@@H](N/C=C/c1ccc(Cl)cc1)C(F)(F)F, C12H11ClF3N**

28
C12H11ClF3N
C -2.17 -2.10 -1.00
C -2.54 0.34 -0.52
C 0.28 0.16 0.28
H -0.44 -0.22 0.99
C 4.35 0.02 1.54
H 2.38 1.66 -0.66
C -2.86 -1.14 -0.40
H -2.43 -3.13 -0.87
H -1.31 -1.87 -1.62
H -3.70 -1.38 0.24
H -1.59 0.55 -2.36
H -2.34 0.74 0.47
C 2.07 -0.71 1.74
H 3.69 -1.44 2.96
N -1.44 0.68 -1.37
H 1.33 -1.33 2.22
Cl 6.00 -0.06 2.05
C 3.99 0.88 0.51
F -4.84 0.80 -0.30
C -3.76 1.11 -1.02
C 2.66 0.95 0.11
C 3.39 -0.78 2.16
F -3.58 2.42 -0.93
C -0.13 0.55 -0.94
F -4.02 0.82 -2.30
C 1.68 0.14 0.70
H 0.59 0.83 -1.70
H 4.74 1.51 0.05

Rotational constants (GHz): 1.340, 0.127, 0.123

**C=C[C@@H](N/C=C/c1ccc(Cl)cc1)P(C)C, C13H17ClNP**

33
C13H17ClNP
N -1.37 0.51 -0.88
H 1.36 3.33 -0.07
H -1.29 -0.97 0.57
Cl 6.11 3.48 0.79
C 0.91 0.61 -0.03
H -4.59 -3.04 0.39
C -3.92 -0.15 0.93
H -2.97 -2.90 1.09
H 0.87 -0.40 0.36
C 4.54 1.28 0.67
H -3.19 -3.55 -0.54
H -0.00 -3.00 0.22
H -4.99 -0.25 1.12
C -1.61 -0.87 -0.47
H 0.33 -3.58 -1.50
H -0.07 2.08 -1.18
P -3.46 -1.13 -0.54
H -3.71 0.90 0.75
H -1.01 -1.76 -2.39
H -3.37 -0.47 1.82
H 3.51 4.47 0.22
C -0.15 -2.87 -0.84
C 2.16 1.34 0.18
C 4.60 2.66 0.56
H 5.44 0.72 0.89
H 3.28 -0.44 0.55
C -0.14 1.10 -0.71
C 2.25 2.74 0.11
C -0.89 -1.87 -1.32
H -1.89 0.80 -1.69
C 3.46 3.40 0.28
C -3.55 -2.81 0.17
C 3.33 0.63 0.48

Rotational constants (GHz): 1.297, 0.130, 0.123